## Computed conformers (gas phase, atoms numbered as in the SMILES, hydrogens last, from a machine-learned potential, ±0.4 kJ/mol)

### C[S@](=O)C[C@@](N)(C#N)S(C)(=O)=O

| conformer | shape | relative energy (kJ/mol) |
| --- | --- | --- |
| 1 | C1-S2-C4-C5 168°; S2-C4-C5-N6 -70°; C4-C5-N6-H18 -62°; C4-C5-S9-C10 -172°; hydrogen bond N6-H···O3 2.16 Å | 0.0 |
| 2 | C1-S2-C4-C5 173°; S2-C4-C5-N6 -72°; C4-C5-N6-H18 170°; C4-C5-S9-C10 63°; hydrogen bond N6-H···O3 2.08 Å | 5.1 |
| 3 | C1-S2-C4-C5 173°; S2-C4-C5-N6 -70°; C4-C5-N6-H18 156°; C4-C5-S9-C10 172°; hydrogen bond N6-H···O3 2.03 Å | 5.6 |
| 4 | C1-S2-C4-C5 166°; S2-C4-C5-N6 -74°; C4-C5-N6-H18 177°; C4-C5-S9-C10 -80°; hydrogen bond N6-H···O3 2.06 Å | 9.6 |
| 5 | C1-S2-C4-C5 -62°; S2-C4-C5-N6 -36°; C4-C5-N6-H18 -173°; C4-C5-S9-C10 -66° | 11.8 |

### C[S@](=O)C[C@](N)(C#N)c1ccncc1

| conformer | shape | relative energy (kJ/mol) |
| --- | --- | --- |
| 1 | C1-S2-C4-C5 90°; S2-C4-C5-N6 65°; C4-C5-N6-H20 -62°; C4-C5-C9-C10 -81°; hydrogen bond N6-H···O3 2.02 Å | 0.0 |
| 2 | C1-S2-C4-C5 167°; S2-C4-C5-N6 -75°; C4-C5-N6-H20 52°; C4-C5-C9-C10 -96°; hydrogen bond N6-H···O3 2.07 Å | 2.4 |
| 3 | C1-S2-C4-C5 168°; S2-C4-C5-N6 -70°; C4-C5-N6-H20 -75°; C4-C5-C9-C10 -110°; hydrogen bond N6-H···O3 2.07 Å | 6.8 |
| 4 | C1-S2-C4-C5 -165°; S2-C4-C5-N6 -40°; C4-C5-N6-H20 -165°; C4-C5-C9-C10 -92° | 7.1 |

### CS[C@](N)(C#N)CC=O

| conformer | shape | relative energy (kJ/mol) |
| --- | --- | --- |
| 1 | C1-S2-C3-N4 70°; S2-C3-N4-H13 -174°; S2-C3-C7-C8 -179°; C3-C7-C8-O9 2°; hydrogen bond N4-H···O9 2.22 Å | 0.0 |
| 2 | C1-S2-C3-N4 -60°; S2-C3-N4-H13 -56°; S2-C3-C7-C8 178°; C3-C7-C8-O9 8°; hydrogen bond N4-H···O9 2.18 Å | 0.5 |
| 3 | C1-S2-C3-N4 168°; S2-C3-N4-H13 -58°; S2-C3-C7-C8 -65°; C3-C7-C8-O9 -14°; hydrogen bond N4-H···O9 2.13 Å | 1.2 |
| 4 | C1-S2-C3-N4 58°; S2-C3-N4-H13 72°; S2-C3-C7-C8 -60°; C3-C7-C8-O9 -80° | 6.2 |
| 5 | C1-S2-C3-N4 -178°; S2-C3-N4-H13 54°; S2-C3-C7-C8 -49°; C3-C7-C8-O9 131° | 6.9 |